## Conformers, calculated (gas phase, atoms numbered as in the SMILES, hydrogens last, ±0.4 kJ/mol)

### CC(C)[C@H](N)C(=O)OCC#N

conformer,shape,ΔE (kJ/mol)
1,C1-C2-C4-N5 61°; C2-C4-N5-H20 -77°; C2-C4-C6-O7 111°; C4-C6-O8-C9 176°; C6-O8-C9-C10 -76°,0.0
2,C1-C2-C4-N5 -65°; C2-C4-N5-H20 164°; C2-C4-C6-O7 108°; C4-C6-O8-C9 179°; C6-O8-C9-C10 79°,1.2
3,C1-C2-C4-N5 172°; C2-C4-N5-H20 172°; C2-C4-C6-O7 79°; C4-C6-O8-C9 177°; C6-O8-C9-C10 -77°,1.5
4,C1-C2-C4-N5 57°; C2-C4-N5-H20 -80°; C2-C4-C6-O7 109°; C4-C6-O8-C9 178°; C6-O8-C9-C10 -178°,1.6
5,C1-C2-C4-N5 -64°; C2-C4-N5-H20 -72°; C2-C4-C6-O7 77°; C4-C6-O8-C9 179°; C6-O8-C9-C10 78°,2.8

### O=C(Cc1ccco1)/N=C/C(F)F

conformer,shape,ΔE (kJ/mol)
1,O1-C2-C3-C4 -140°; C2-C3-C4-C5 -120°; O1-C2-N9-C10 71°; N9-C10-C11-F12 124°,0.0
2,O1-C2-C3-C4 -107°; C2-C3-C4-C5 66°; O1-C2-N9-C10 -52°; N9-C10-C11-F12 118°,8.8

### CC(C)(C)[C@H]1CCC[C@@](Cl)(B(O)O)CC1

conformer,shape,ΔE (kJ/mol)
1,C1-C2-C5-C6 164°; C8-C9-B11-O12 -127°; C9-B11-O12-H32 4°; C9-B11-O13-H33 178°,0.0
2,C1-C2-C5-C6 -54°; C8-C9-B11-O12 73°; C9-B11-O12-H32 -179°; C9-B11-O13-H33 -4°,8.4
3,C1-C2-C5-C6 47°; C8-C9-B11-O12 154°; C9-B11-O12-H32 176°; C9-B11-O13-H33 -176°,21.6

### CB(C)CNC(C)=O

conformer,shape,ΔE (kJ/mol)
1,C1-B2-C4-N5 -2°; B2-C4-N5-C6 170°; C4-N5-C6-C7 -179°,0.0
2,C1-B2-C4-N5 0°; B2-C4-N5-C6 -180°; C4-N5-C6-C7 179°,1.2
3,C1-B2-C4-N5 0°; B2-C4-N5-C6 180°; C4-N5-C6-C7 1°,8.5